Geometry (computed, isolated molecules, Å, at the energy minimum):

28
C11H15NO
H -1.16 -3.93 -0.97
H -0.80 -5.06 -3.15
O 1.02 1.45 3.30
H 1.70 3.10 2.26
H -0.75 0.66 -2.46
C -1.26 -3.46 -1.95
H 0.71 -0.40 1.43
H -0.94 1.81 2.72
H 1.05 3.63 0.05
C 1.65 2.01 2.17
C 0.14 2.24 -1.32
H 2.67 1.62 2.18
H -0.17 3.11 3.67
C -0.25 2.02 3.54
C -0.05 -0.05 -0.55
C -0.45 -1.45 -0.72
C 0.75 2.60 -0.12
H 0.49 -4.16 -2.74
H -0.39 -2.06 0.17
H -0.91 -1.46 -2.78
H -0.03 2.98 -2.08
C 0.56 0.33 0.65
C 0.97 1.65 0.87
C -0.87 -2.03 -1.85
H -0.63 1.58 4.46
H -2.31 -3.53 -2.24
C -0.26 0.93 -1.53
N -0.49 -4.11 -3.01
SMILES: COCc1cccc(/C=C/CN)c1